Effects of one substituent (calculated, isolated molecules, 298.15 K, from a machine-learned potential, ±0.6 kcal/mol):

Bond dissociation enthalpy

substituent,molecule,product,bond dissociation enthalpy (kcal/mol)
acetyl,CC(=O)CC(CO)CC(C)=O,CC(=O)[CH]C(CO)CC(C)=O + [H],92.2
formyl,CC(=O)CC(CO)CC=O,CC(=O)CC([CH]C=O)CO + [H],89.4
aminomethyl,CC(=O)CC(CO)CCN,CC(=O)CC([CH]CN)CO + [H],99.1
hydroxy,CC(=O)CC(CO)CO,CC(=O)CC([CH]O)CO + [H],94.7
ethyl,CCCC(CO)CC(C)=O,CC[CH]C(CO)CC(C)=O + [H],98.6

substituent,molecule,product,bond dissociation enthalpy (kcal/mol)
ethynyl,C#CCC(=O)Nc1cccc(NC(C)=O)c1,C#CCC(=O)[N]c1cccc(NC(C)=O)c1 + [H],99.2
ethyl,CCCC(=O)Nc1cccc(NC(C)=O)c1,CCCC(=O)[N]c1cccc(NC(C)=O)c1 + [H],97.9
bromo,CC(=O)Nc1cccc(NC(=O)CBr)c1,CC(=O)Nc1cccc([N]C(=O)CBr)c1 + [H],98.0
amino,CC(=O)Nc1cccc(NC(=O)CN)c1,CC(=O)Nc1cccc([N]C(=O)CN)c1 + [H],99.4
hydroxymethyl,CC(=O)Nc1cccc(NC(=O)CCO)c1,CC(=O)Nc1cccc([N]C(=O)CCO)c1 + [H],97.4

Imine formation with methylamine with CN

substituent,molecule,product,reaction enthalpy (kcal/mol)
phenoxy,CC(=O)OCC(CC=O)Oc1ccccc1,CN=CCC(COC(C)=O)Oc1ccccc1 + O,-4.9
methoxy,COC(CC=O)COC(C)=O,CN=CCC(COC(C)=O)OC + O,-3.3
dihydroxyboryl,CC(=O)OCC(CC=O)B(O)O,CN=CCC(COC(C)=O)B(O)O + O,-6.2
2-thienyl,CC(=O)OCC(CC=O)c1cccs1,CN=CCC(COC(C)=O)c1cccs1 + O,-4.3
H,CC(=O)OCCCC=O,CN=CCCCOC(C)=O + O,-4.6